# Bond strengths of OC1CC(C2CC2)CO1 (computed, isolated molecules, 298.15 K, from a machine-learned potential, ±0.5 kcal/mol)

bond	radicals formed	bond dissociation enthalpy (kcal/mol)
C-H	OC1C[C](C2CC2)CO1 + hydrogen atom, [H]	95.1
C-H	OC1CC(C2CC2)[CH]O1 + hydrogen atom, [H]	95.4
C-H	O[C]1CC(C2CC2)CO1 + hydrogen atom, [H]	96.0
C-C	OC1C[CH]CO1 + [CH]1CC1	97.0
C-O	hydroxyl radical, [OH] + [CH]1CC(C2CC2)CO1	98.8
C-H	OC1[CH]C(C2CC2)CO1 + hydrogen atom, [H]	100.1
O-H	[O]C1CC(C2CC2)CO1 + hydrogen atom, [H]	106.0
C-H	OC1CC([C]2CC2)CO1 + hydrogen atom, [H]	106.6
C-H	OC1CC(C2[CH]C2)CO1 + hydrogen atom, [H]	109.1